Reaction enthalpies from bond strengths (calculated, isolated molecules, 298.15 K, bond dissociation enthalpies in kJ/mol, ±1.8 kJ/mol)

C#CC=CCO + N -> NCO + C#CC=C; broken C-C in C#CC=CCO 417, N-H in N 449; formed C-N in NCO 369, C-H in C#CC=C 473; ΔH 866 - 842 = 24 kJ/mol